# Conformers, calculated (gas phase, atoms numbered as in the SMILES, hydrogens last, from a machine-learned potential, ±0.4 kJ/mol)

## COC(=O)[C@H](CO)C[C@@H]1CO1

conformer: shape, energy above the lowest (kJ/mol)
1: C1-O2-C3-O4 -1°; O2-C3-C5-C6 -65°; C3-C5-C6-O7 -176°; C5-C6-O7-H18 80°; C3-C5-C8-C9 73°; hydrogen bond O7-H···O11 2.00 Å, 0.00
2: C1-O2-C3-O4 7°; O2-C3-C5-C6 -143°; C3-C5-C6-O7 -66°; C5-C6-O7-H18 55°; C3-C5-C8-C9 -58°; hydrogen bond O7-H···O4 2.04 Å, 2.38
3: C1-O2-C3-O4 1°; O2-C3-C5-C6 -159°; C3-C5-C6-O7 -69°; C5-C6-O7-H18 63°; C3-C5-C8-C9 178°; hydrogen bond O7-H···O4 2.14 Å, 2.92
4: C1-O2-C3-O4 -2°; O2-C3-C5-C6 175°; C3-C5-C6-O7 64°; C5-C6-O7-H18 -69°; C3-C5-C8-C9 61°; hydrogen bond O7-H···O4 2.15 Å, 6.22
5: C1-O2-C3-O4 0°; O2-C3-C5-C6 -176°; C3-C5-C6-O7 61°; C5-C6-O7-H18 -69°; C3-C5-C8-C9 60°; hydrogen bond O7-H···O4 2.19 Å, 7.45

## COC(=O)[C@H](CO)CC=O

1: C1-O2-C3-O4 0°; O2-C3-C5-C6 -170°; C3-C5-C6-O7 -64°; C5-C6-O7-H17 67°; C3-C5-C8-C9 -161°; hydrogen bond O7-H···O4 2.14 Å, 0.00
2: C1-O2-C3-O4 7°; O2-C3-C5-C6 -171°; C3-C5-C6-O7 -67°; C5-C6-O7-H17 67°; C3-C5-C8-C9 53°; hydrogen bond O7-H···O4 2.18 Å, 4.30
3: C1-O2-C3-O4 -1°; O2-C3-C5-C6 -72°; C3-C5-C6-O7 -169°; C5-C6-O7-H17 80°; C3-C5-C8-C9 69°; hydrogen bond O7-H···O10 2.09 Å, 5.68
4: C1-O2-C3-O4 2°; O2-C3-C5-C6 -71°; C3-C5-C6-O7 72°; C5-C6-O7-H17 -45°; C3-C5-C8-C9 -66°, 7.07
5: C1-O2-C3-O4 -3°; O2-C3-C5-C6 -20°; C3-C5-C6-O7 179°; C5-C6-O7-H17 180°; C3-C5-C8-C9 60°, 10.00